# Calculated reaction thermochemistry (isolated molecules, 298.15 K, ±0.6 kcal/mol)

reaction: ΔH (kcal/mol)
FC1CCN(Cl)C1 + ClCl (chlorine) → FC1CN(Cl)CC1Cl + Cl (hydrogen chloride): -27.7
FC1CCN(Cl)C1 + ClCl (chlorine) → FC1(Cl)CCN(Cl)C1 + Cl (hydrogen chloride): -30.4
FC1CCN(S)C1 + ClCl (chlorine) → FC1(Cl)CCN(S)C1 + Cl (hydrogen chloride): -30.5
FC1CCN(S)C1 + ClCl (chlorine) → FC1CCN(S)C1Cl + Cl (hydrogen chloride): -31.5
FC1CCNC1 + ClCl (chlorine) → FC1(Cl)CCNC1 + Cl (hydrogen chloride): -32.4
FC1CCNC1 + ClCl (chlorine) → FC1CCNC1Cl + Cl (hydrogen chloride): -35.7